Bond lengths and angles (calculated, isolated molecules, atoms numbered as in the SMILES, hydrogens last)

**CC(=O)[C@@H](C=O)CC1CCC1**

bond: length (Å)
C1-C2: 1.501
C2=O3: 1.212
C2-C4: 1.523
C4-C5: 1.513
C5=O6: 1.206
C4-C7: 1.535
C7-C8: 1.513
C8-C9: 1.545
C9-C10: 1.544
C10-C11: 1.544
C11-C8: 1.547

angle: value (degrees)
C1-C2-O3: 122.8
C1-C2-C4: 117.1
O3-C2-C4: 120.1
C2-C4-C5: 108.1
C2-C4-C7: 110.2
C5-C4-C7: 108.7
C4-C5-O6: 123.8
C4-C7-C8: 112.1
C7-C8-C9: 118.5
C7-C8-C11: 118.8
C9-C8-C11: 88.1
C8-C9-C10: 88.3
C9-C10-C11: 88.2
C10-C11-C8: 88.2

**CC(=O)[C@@H](C=O)CCCO**

bond: length (Å)
C1-C2: 1.500
C2=O3: 1.212
C2-C4: 1.524
C4-C5: 1.518
C5=O6: 1.205
C4-C7: 1.531
C7-C8: 1.526
C8-C9: 1.521
C9-O10: 1.410

angle: value (degrees)
C1-C2-O3: 122.1
C1-C2-C4: 116.6
O3-C2-C4: 121.3
C2-C4-C5: 109.1
C2-C4-C7: 114.7
C5-C4-C7: 109.0
C4-C5-O6: 125.1
C4-C7-C8: 114.4
C7-C8-C9: 114.8
C8-C9-O10: 112.7

**CC(=O)[C@@H](C=O)CP(C)C**

bond: length (Å)
C1-C2: 1.502
C2=O3: 1.209
C2-C4: 1.535
C4-C5: 1.522
C5=O6: 1.205
C4-C7: 1.521
C7-P8: 1.845
P8-C9: 1.837
P8-C10: 1.834

angle: value (degrees)
C1-C2-O3: 123.2
C1-C2-C4: 116.0
O3-C2-C4: 120.9
C2-C4-C5: 106.2
C2-C4-C7: 111.9
C5-C4-C7: 111.2
C4-C5-O6: 123.8
C4-C7-P8: 112.0
C7-P8-C9: 99.4
C7-P8-C10: 98.6
C9-P8-C10: 99.3

**CC(=O)[C@@H](C=O)Cc1ccccc1**

bond: length (Å)
C1-C2: 1.499
C2=O3: 1.212
C2-C4: 1.524
C4-C5: 1.512
C5=O6: 1.206
C4-C7: 1.544
C7-C8: 1.505
C8:C9: 1.395
C9:C10: 1.390
C10:C11: 1.391
C11:C12: 1.390
C12:C13: 1.391
C13:C8: 1.394

angle: value (degrees)
C1-C2-O3: 123.1
C1-C2-C4: 117.1
O3-C2-C4: 119.8
C2-C4-C5: 109.5
C2-C4-C7: 109.0
C5-C4-C7: 108.5
C4-C5-O6: 123.3
C4-C7-C8: 111.3
C7-C8-C9: 120.3
C7-C8-C13: 120.8
C9-C8-C13: 118.9
C8-C9-C10: 120.7
C9-C10-C11: 120.0
C10-C11-C12: 119.7